# Bonds broken and formed, computed (isolated molecules, 298.15 K, bond dissociation enthalpies in kJ/mol, ±2 kJ/mol)

CC(S)=C=O + [H][H] (hydrogen) → S (hydrogen sulfide) + CC=C=O
Broken: S-C in CC(S)=C=O 313.9, H-H in [H][H] (hydrogen) 435.4
Formed: S-H in S (hydrogen sulfide) 380.5, C-H in CC=C=O 421.3
ΔH = 749.3 - 801.8 = -52.5 kJ/mol

Cc1ccc(-c2cc(CO)no2)cc1 + N (ammonia) → Cc1ccc(-c2cc(N)no2)cc1 + CO (methanol)
Broken: C-C in Cc1ccc(-c2cc(CO)no2)cc1 438.6, N-H in N (ammonia) 448.6
Formed: C-N in Cc1ccc(-c2cc(N)no2)cc1 459.9, C-H in CO (methanol) 401.6
ΔH = 887.2 - 861.5 = 25.7 kJ/mol

COCOC(=O)C(C)N + OO (hydrogen peroxide) → COCOC(=O)O + CC(N)O
Broken: C-C in COCOC(=O)C(C)N 357.2, O-O in OO (hydrogen peroxide) 209.5
Formed: C-O in COCOC(=O)O 464.2, C-O in CC(N)O 394.1
ΔH = 566.7 - 858.3 = -291.6 kJ/mol

COc1cccnc1Cl + Cl (hydrogen chloride) → COc1cc(Cl)cnc1Cl + [H][H] (hydrogen)
Broken: C-H in COc1cccnc1Cl 475.1, Cl-H in Cl (hydrogen chloride) 431.1
Formed: C-Cl in COc1cc(Cl)cnc1Cl 403.6, H-H in [H][H] (hydrogen) 435.4
ΔH = 906.2 - 839.0 = 67.2 kJ/mol

NN1CC(C=O)CC1=O + Cl (hydrogen chloride) → NN1CC(Cl)(C=O)CC1=O + [H][H] (hydrogen)
Broken: C-H in NN1CC(C=O)CC1=O 368.6, Cl-H in Cl (hydrogen chloride) 431.1
Formed: C-Cl in NN1CC(Cl)(C=O)CC1=O 298.1, H-H in [H][H] (hydrogen) 435.4
ΔH = 799.7 - 733.5 = 66.2 kJ/mol

COc1nc(C(C)(C)C)co1 + Cl (hydrogen chloride) → CCl (chloromethane) + COc1nc(C(C)C)co1
Broken: C-C in COc1nc(C(C)(C)C)co1 319.0, Cl-H in Cl (hydrogen chloride) 431.1
Formed: C-Cl in CCl (chloromethane) 349.7, C-H in COc1nc(C(C)C)co1 358.1
ΔH = 750.1 - 707.8 = 42.3 kJ/mol

CC(C)CCBr + [H][H] (hydrogen) → CBr (bromomethane) + CC(C)C (isobutane)
Broken: C-C in CC(C)CCBr 376.4, H-H in [H][H] (hydrogen) 435.4
Formed: C-H in CBr (bromomethane) 420.9, C-H in CC(C)C (isobutane) 425.8
ΔH = 811.8 - 846.7 = -34.9 kJ/mol